Calculated positions (Å), relaxed molecules. Atoms in the order of the SMILES, hydrogens last

## C#C[C@@H](C=C)O/C=C/[S@](C)=O

atom x y z
C1 2.029 -1.124 -0.846
C2 1.019 -1.256 -0.202
C3 -0.211 -1.424 0.576
C4 -0.208 -2.637 1.461
C5 0.743 -3.564 1.480
O6 -0.445 -0.306 1.436
C7 -0.816 0.851 0.848
C8 -0.948 1.102 -0.457
S9 -1.531 2.710 -0.916
C10 -0.035 3.224 -1.772
O11 -1.609 3.523 0.320
H12 2.924 -1.001 -1.405
H13 -1.058 -1.494 -0.117
H14 -1.079 -2.714 2.099
H15 1.618 -3.487 0.850
H16 0.662 -4.421 2.134
H17 -1.019 1.627 1.573
H18 -0.763 0.407 -1.262
H19 0.785 3.207 -1.058
H20 -0.209 4.232 -2.140
H21 0.152 2.547 -2.603

Bonds of each atom but hydrogen, with their lengths:
C1: C2 1.205, H12 1.062
C2: C1 1.205, C3 1.465
C3: C2 1.465, C4 1.502, O6 1.430, H13 1.097
C4: C3 1.502, C5 1.328, H14 1.082
C5: C4 1.328, H15 1.081, H16 1.081
O6: C3 1.430, C7 1.350
C7: O6 1.350, C8 1.335, H17 1.081
C8: C7 1.335, S9 1.771, H18 1.079
S9: C8 1.771, C10 1.799, O11 1.481
C10: S9 1.799, H19 1.087, H20 1.087, H21 1.088
O11: S9 1.481

Double bonds: C4=C5, C7=C8, S9=O11
Triple bond: C1#C2

C3 [C@@H]: H13, C4, O6 clockwise seen from C2
C7=C8 E: O6 and S9 on opposite sides

## C=CCCO[SiH2]OC(C)=O

atom x y z
C1 1.540 -2.247 2.035
C2 0.263 -1.907 2.204
C3 -0.363 -0.682 1.614
C4 -1.327 -1.052 0.501
O5 -2.013 0.108 0.035
Si6 -1.889 0.769 -1.432
O7 -0.629 1.874 -1.576
C8 0.637 1.426 -1.534
C9 1.642 2.508 -1.778
O10 0.899 0.268 -1.311
H11 2.212 -1.625 1.460
H12 1.943 -3.152 2.467
H13 -0.386 -2.560 2.780
H14 -0.918 -0.132 2.376
H15 0.407 -0.027 1.211
H16 -0.781 -1.528 -0.315
H17 -2.082 -1.750 0.868
H18 -1.717 -0.250 -2.476
H19 -3.067 1.614 -1.626
H20 1.419 3.009 -2.717
H21 2.641 2.086 -1.798
H22 1.563 3.250 -0.985

Bonds of each atom but hydrogen, with their lengths:
C1: C2 1.332, H11 1.081, H12 1.081
C2: C1 1.332, C3 1.497, H13 1.086
C3: C2 1.497, C4 1.518, H14 1.091, H15 1.088
C4: C3 1.518, O5 1.426, H16 1.091, H17 1.092
O5: C4 1.426, Si6 1.614
Si6: O5 1.614, O7 1.682, H18 1.469, H19 1.463
O7: Si6 1.682, C8 1.344
C8: O7 1.344, C9 1.497, O10 1.208
C9: C8 1.497, H20 1.087, H21 1.085, H22 1.089
O10: C8 1.208

Double bonds: C1=C2, C8=O10